Geometry of CO[C@H]1C[C@]1(N)[C@@H](C)c1ccccc1, C12H17NO (calculated, isolated molecules, Å, at the energy minimum):

Rotational constants (GHz): 1.008, 0.537, 0.446

31
C12H17NO
H -1.6810 0.7486 2.8400
H 0.1183 -2.2854 1.9432
H 0.2344 2.6948 -0.3642
C 1.6744 1.0644 -2.9590
C 0.9774 0.6863 -0.2658
C -1.7145 -0.1671 2.2671
H -3.1250 -1.8766 -1.6004
H 2.1553 -0.8358 1.7786
O -2.7447 -1.0223 0.1964
C 0.5609 0.5022 1.1756
H -2.7119 -0.1490 -1.6857
C -2.4818 -1.0995 -1.1983
H -1.9954 0.9195 0.3418
H 0.1720 1.4659 1.5168
H 2.4238 -0.9452 -2.8706
C 1.6020 -0.3328 -0.9903
N -0.2211 -1.8706 1.0850
H -2.1835 -1.0113 2.7526
H -1.4340 -1.3453 -1.3866
C -0.5821 -0.4927 1.3026
H -1.0486 -2.3882 0.8133
C 1.7264 0.1178 2.0834
C 1.0565 2.0854 -2.2483
H 0.8440 3.0309 -2.7278
H 2.5127 0.8696 2.0389
H 1.7964 -1.2812 -0.5122
H 1.9449 1.2084 -3.9955
C -1.9240 -0.0680 0.7896
H 1.3908 0.0290 3.1176
C 0.7120 1.8926 -0.9136
C 1.9450 -0.1443 -2.3241